**Geometry, calculated (gas phase, Å, at the energy minimum)**

23
C8H13BrO
H 1.174 0.883 -0.597
C 1.521 -1.906 1.425
H 0.116 -0.972 -1.618
H -2.411 1.979 -3.052
O -1.112 1.302 -1.661
Br -1.430 -1.843 0.074
C 1.414 -1.821 -0.095
C 0.230 -0.982 -0.540
H 2.308 -1.333 -0.495
H -1.727 0.916 0.271
C -0.860 1.303 -0.275
H 1.479 -0.501 3.139
C 0.357 0.441 -0.012
H -2.197 3.066 -1.661
H -3.156 1.577 -1.489
C 1.252 -0.587 2.084
C -2.282 2.021 -1.974
H 0.567 1.389 1.982
H 2.515 -2.260 1.702
H 0.814 -2.646 1.808
H 1.358 -2.816 -0.533
C 0.734 0.463 1.443
H -0.665 2.325 0.074

Structure: COC[C@H]1C=CCC[C@H]1Br

23
C8H13BrO
H -3.381 -1.665 0.499
C 0.088 0.988 0.836
H 2.680 2.298 -0.979
C 0.433 -0.474 0.595
H -0.749 1.279 0.205
Br -0.575 1.230 2.666
C -0.794 -1.368 0.594
H 2.262 0.224 -2.290
H 1.072 -0.818 1.416
C 1.190 -0.608 -0.703
H 2.104 1.551 1.248
C 1.753 0.412 -1.352
H -2.609 -2.764 -0.666
H 1.007 2.402 -1.470
H -1.291 -1.329 1.570
C -2.844 -1.716 -0.453
H -3.476 -1.324 -1.244
C 1.284 1.890 0.611
O -1.674 -0.933 -0.417
H 1.257 -1.608 -1.115
H 1.046 2.913 0.899
H -0.489 -2.406 0.407
C 1.704 1.826 -0.856

Structure: COC[C@H]1C=CCC[C@@H]1Br